Computed enthalpies of isomers (isolated molecules, 298.15 K, from a machine-learned potential, ±0.012 eV):

**C7H11ClF2**

isomer,ΔH relative to the lowest isomer listed (eV)
FC(F)[C@H]1CC[C@@H](Cl)CC1,0.000
FC(F)[C@@H]1CC[C@H](CCl)C1,0.300
C=C(C)[C@@H](Cl)CCC(F)F,0.820
C=CC[C@@H](Cl)CCC(F)F,0.927

**C6H14BN3O3S**

isomer,ΔH relative to the lowest isomer listed (eV)
C[C@@]1(NC(N)=O)CC[C@@H](SB(O)O)N1,0.000
C[C@@]1(NC(N)=O)CC[C@H](SB(O)O)N1,0.042

**C10H18N2O3**

isomer,ΔH relative to the lowest isomer listed (eV)
C=C[C@@H]1CCC[C@@](CO)(C(=O)O)[C@@H]1NN,0.000
C=C[C@@H]1CCC[C@](CO)(C(=O)O)[C@H]1NN,0.071
C=C[C@@H]1CCC[C@](CO)(C(=O)O)[C@@H]1NN,0.088
C=C[C@@H]1CCC[C@@](CO)(C(=O)O)[C@H]1NN,0.140

**C17H28O3**

isomer,ΔH relative to the lowest isomer listed (eV)
C[C@@H]1C[C@@H](C(=O)O[C@@H]2CCO[C@H]2C)C[C@@H]2CCC[C@@H]2C1,0.000
C[C@@H]1C[C@@H](C(=O)O[C@@H]2CCO[C@H]2C)C[C@@H]2CCC[C@H]2C1,0.045
C[C@@H]1C[C@@H](C(=O)O[C@@H]2CCO[C@@H]2C)C[C@H]2CCC[C@@H]2C1,0.063
C[C@@H]1C[C@@H](C(=O)O[C@@H]2CCO[C@@H]2C)C[C@H]2CCC[C@H]2C1,0.108